# Computed enthalpies of homolysis of CNC1CCOCC1 (gas phase, 298.15 K, from a machine-learned potential, ±1.9 kJ/mol)

bond: radicals formed; enthalpy of homolysis (kJ/mol)
- C-N: [CH3] (methyl radical) + [NH]C1CCOCC1; 343
- C-N: C[NH] + [CH]1CCOCC1; 347
- C-H: CN[C]1CCOCC1 + [H] (hydrogen atom); 382
- C-H: [CH2]NC1CCOCC1 + [H] (hydrogen atom); 385
- N-H: C[N]C1CCOCC1 + [H] (hydrogen atom); 397
- C-H: CNC1C[CH]OCC1 + [H] (hydrogen atom); 403
- C-H: CNC1[CH]COCC1 + [H] (hydrogen atom); 423